Bond dissociation enthalpies (computed, gas phase, 298.15 K, some bonds left out, machine-learned potential, ±0.4 kcal/mol)

COC1CCC(C)C1

bond  radicals formed                        bond dissociation enthalpy (kcal/mol)
C-H   [CH2]C1CCC(OC)C1 + hydrogen atom, [H]  101.4
C-H   COC1[CH]C(C)CC1 + hydrogen atom, [H]   98.2
C-H   COC1C[CH]C(C)C1 + hydrogen atom, [H]   97.3
C-H   COC1[CH]CC(C)C1 + hydrogen atom, [H]   97.2
C-H   [CH2]OC1CCC(C)C1 + hydrogen atom, [H]  95.2
C-H   COC1CC[C](C)C1 + hydrogen atom, [H]    95.1
C-H   CO[C]1CCC(C)C1 + hydrogen atom, [H]    94.0
C-C   COC1C[CH]CC1 + methyl radical, [CH3]   86.9
C-O   methoxy radical, C[O] + CC1C[CH]CC1    84.1
C-O   methyl radical, [CH3] + CC1CCC([O])C1  82.7

C=C(C)COOC

bond  radicals formed                      bond dissociation enthalpy (kcal/mol)
C-H   [CH]=C(C)COOC + hydrogen atom, [H]   111.9
C-C   C=[C]COOC + methyl radical, [CH3]    101.0
C-H   [CH2]C(=C)COOC + hydrogen atom, [H]  88.9
C-O   C=C(C)CO[O] + methyl radical, [CH3]  67.1
C-O   [CH2]C(=C)C + CO[O]                  55.2
O-O   C=C(C)C[O] + methoxy radical, C[O]   38.4

C=C(O)Cc1cccs1

bond  radicals formed                         bond dissociation enthalpy (kcal/mol)
C-H   C=C(O)Cc1cc[c]s1 + hydrogen atom, [H]   117.6
C-H   C=C(O)Cc1[c]ccs1 + hydrogen atom, [H]   115.5
C-H   C=C(O)Cc1c[c]cs1 + hydrogen atom, [H]   115.4
C-H   [CH]=C(O)Cc1cccs1 + hydrogen atom, [H]  113.6
C-O   C=[C]Cc1cccs1 + hydroxyl radical, [OH]  109.9
C-C   [CH2]C(=C)O + [c]1cccs1                 95.5
C-C   C=[C]O + [CH2]c1cccs1                   86.9
O-H   C=C([O])Cc1cccs1 + hydrogen atom, [H]   85.0
C-H   C=C(O)[CH]c1cccs1 + hydrogen atom, [H]  80.4

C#CC(C)=CBr

bond  radicals formed                       bond dissociation enthalpy (kcal/mol)
C-C   [C]#C + C[C]=CBr                      132.7
C-H   [C]#CC(C)=CBr + hydrogen atom, [H]    130.0
C-H   C#CC(C)=[C]Br + hydrogen atom, [H]    110.1
C-C   C#C[C]=CBr + methyl radical, [CH3]    92.0
C-H   C#CC([CH2])=CBr + hydrogen atom, [H]  88.2
C-Br  [CH]=C(C)C#C + bromine atom, [Br]     82.0